**Computed proton affinities of CC1COOC1 (isolated molecules, 298.15 K, from a machine-learned potential, ±0.018 eV)**

ion formed: atom; proton affinity (eV)
- CC1CO[OH+]C1: O; 7.968